Computed electron affinities of radicals (isolated molecules, 298.15 K, ±0.5 kcal/mol):

radical: anion | electron affinity (kcal/mol)
- [CH2]C(=O)NCNCOC: [CH2-]C(=O)NCNCOC | 41.3
- COC[N]CNC(C)=O: COC[N-]CNC(C)=O | 43.8
- COCNC[S]: COCNC[S-] | 50.9
- COCNC[N]C(C)=O: COCNC[N-]C(C)=O | 67.5